Proton affinities, calculated (gas phase, 298.15 K, ±2 kJ/mol):

FC(F)(F)C1C=CNC=C1:

ion formed               atom  proton affinity (kJ/mol)
FC(F)(F)C1C=C[NH2+]C=C1  N     830

C#CCCCS:

ion formed    atom  proton affinity (kJ/mol)
C#CCCC[SH2+]  S     813

CC(=O)NCC(=O)NCC(C)C:

ion formed                atom  proton affinity (kJ/mol)
CC(=O)NCC(=[OH+])NCC(C)C  O     939